# Computed isomers (gas phase, 298.15 K)

## C7H15NS (±0.4 kcal/mol)

isomer: relative enthalpy (kcal/mol)
CS[C@@H]1CC[C@H]1N(C)C: 22.5
CSC1CCN(C)CC1: 0.0
CC(C)[C@@H]1CCN(S)C1: 5.0

## C10H14N2O2 (±0.6 kcal/mol)

COc1cnc2c(n1)CCCC[C@@H]2O: 0.0
COC(=O)c1ccc(C(C)(C)C)nn1: 12.6
CN(C)C[C@@H](N=O)Oc1ccccc1: 69.7
CN(C)CCc1ccc([N+](=O)[O-])cc1: 66.6

## C13H12O5 (±0.3 kcal/mol)

COc1c(/C=C(\C=O)C(C)=O)cccc1C(=O)O: 0.5
COc1c(/C=C(/C=O)C(C)=O)cccc1C(=O)O: 0.0